## Computed geometry (gas phase, Å, at the energy minimum)

14
C4H4BrF3O2
C 1.10 -1.16 0.81
H 0.02 1.24 0.94
H -0.94 -1.07 0.33
F -2.40 0.91 0.12
C -0.08 0.85 -0.07
H 0.11 -1.05 -1.08
H 2.19 -2.65 1.08
Br 1.40 1.59 -1.07
O 1.50 -2.39 0.45
F -1.60 0.91 -1.88
C -0.01 -0.66 -0.07
C -1.39 1.35 -0.64
F -1.45 2.68 -0.65
O 1.56 -0.55 1.74
SMILES: O=C(O)C[C@@H](Br)C(F)(F)F